## Electron affinities of radicals, calculated (gas phase, 298.15 K, ±2 kJ/mol)

| radical | anion | electron affinity (kJ/mol) |
| --- | --- | --- |
| C[N]c1ccccc1C | C[N-]c1ccccc1C | 155 |
| C[N]c1ccccc1F | C[N-]c1ccccc1F | 172 |
| C[N]c1cccnc1 | C[N-]c1cccnc1 | 178 |
| C[N]c1cccc(C)n1 | C[N-]c1cccc(C)n1 | 182 |